Deprotonation enthalpies, computed (isolated molecules, 298.15 K, machine-learned potential, ±0.4 kcal/mol)

NC(=O)C=CCF

ion formed: atom | deprotonation enthalpy (kcal/mol)
[NH-]C(=O)C=CCF: N | 353.5

NC(=O)C=C[N+](=O)[O-]

[NH-]C(=O)C=C[N+](=O)[O-]: N | 341.5

NC=CC(=O)O

NC=CC(=O)[O-]: O | 347.9
[NH-]C=CC(=O)O: N | 349.1

NC=CC(F)(F)F

[NH-]C=CC(F)(F)F: N | 355.8

NC=CC(F)F

[NH-]C=CC(F)F: N | 359.0